A distorted molecule, calculated forces (kJ/mol/Å, ±0.9) and positions (Å). Atoms in the order of the SMILES, hydrogens last

**COC(=O)/C=C\[C@H](O)Oc1ccccc1**

Energy above the relaxed shape: 527.0 kJ/mol

27
forces, positions
C 278.8 160.0 98.0 1.027 -0.326 -4.761
O -324.7 15.5 -160.3 2.079 -0.481 -3.547
C 1780.0 445.4 6.7 1.292 -0.823 -2.431
O -1554.4 -352.1 8.4 0.245 -1.034 -2.516
C -223.7 -135.5 270.0 2.327 -0.707 -1.310
C 625.5 100.6 -387.2 2.003 -0.924 0.043
C -152.4 -550.3 261.2 0.746 -0.930 0.695
O 152.5 166.4 -257.3 -0.179 -1.974 0.174
O -39.9 505.9 -169.8 0.193 0.233 0.653
C -66.8 -1034.7 222.4 -0.693 0.724 1.530
C 354.6 475.1 -486.2 -0.990 1.955 1.649
C -619.9 308.4 655.5 -1.874 2.429 2.456
C 19.2 14.0 -53.4 -2.596 1.563 3.330
C 21.2 271.7 10.2 -2.350 0.115 3.200
C 190.2 705.8 -280.7 -1.427 -0.461 2.411
H -193.1 -15.7 93.6 1.828 -0.059 -5.547
H -16.8 -68.5 -23.3 0.577 -1.276 -4.911
H 181.2 -102.1 -48.6 0.197 0.439 -4.501
H -43.7 -15.3 -15.3 3.372 -0.572 -1.578
H -256.2 6.6 -29.7 3.042 -0.944 0.601
H -50.6 31.9 -35.5 0.956 -1.291 1.731
H -68.9 -83.9 269.3 -0.124 -1.763 -0.850
H 6.5 -114.7 46.1 -0.539 2.733 0.974
H 61.6 -266.1 -62.3 -2.093 3.594 2.603
H 120.7 -119.1 -116.2 -3.350 2.035 4.057
H -206.1 -154.6 204.2 -2.839 -0.566 3.763
H 24.7 -194.9 -19.8 -1.238 -1.444 2.187